# Computed geometry (gas phase, Å, at the energy minimum)

## C=C[C@H](C[C@@H](C=C)C(=O)O)NC(C)=O, C10H15NO3

Rotational constants (GHz): 0.807, 0.477, 0.427

29
C10H15NO3
H -3.953 0.113 -2.340
H 1.767 0.482 -3.706
H -0.038 0.033 3.696
H -2.238 0.543 -2.856
C 1.411 1.436 3.103
C 0.594 0.405 2.899
N -0.172 0.362 -1.371
H 1.235 1.917 -2.813
H 1.412 -1.940 0.058
C 1.071 0.020 -1.762
C 0.592 -1.814 1.793
H -1.669 -0.516 1.542
C 0.472 -0.304 1.584
C -2.899 0.123 -2.110
H -3.157 -0.821 -0.266
H 1.456 1.933 4.061
C -1.018 -0.448 -0.513
O 1.636 -1.002 -1.381
C 1.743 0.959 -2.727
O 0.138 -2.360 2.764
H -0.670 -1.478 -0.614
H 2.769 1.114 -2.407
C -2.451 -0.389 -0.965
H -0.540 1.244 -1.684
C -0.900 -0.013 0.951
H 1.260 0.044 0.916
O 1.183 -2.510 0.821
H 2.061 1.805 2.320
H -1.095 1.060 1.009

## C=C[C@@H](C[C@@H](C=C)C(=O)O)NC(C)=O, C10H15NO3

Rotational constants (GHz): 0.742, 0.477, 0.410

29
C10H15NO3
O -0.926 -3.081 -0.674
C -1.010 -1.065 0.563
C -1.121 2.456 -2.167
H 4.345 0.417 0.071
C -0.003 1.067 -0.372
H -1.894 1.723 -2.351
C -1.089 0.011 -0.541
N 1.312 0.493 -0.630
H -2.073 0.479 -0.495
O 2.050 0.536 1.512
H -1.152 3.360 -2.757
H -1.403 0.213 3.775
C -0.172 2.275 -1.251
H 0.173 -0.157 2.873
O -2.905 -2.529 0.215
H 3.558 -0.527 -1.209
H 0.582 3.042 -1.107
C -1.620 -0.572 1.842
H 0.024 1.387 0.672
H -2.703 -0.552 1.864
H 1.547 0.271 -1.581
H -1.479 -3.805 -0.995
C 3.554 -0.297 -0.146
H -0.987 -0.449 -1.527
C -0.908 -0.155 2.887
C 2.246 0.281 0.335
H 3.758 -1.202 0.420
C -1.739 -2.285 0.056
H 0.035 -1.334 0.715

## C=C[C@H](C[C@@H](C=C)C(=O)O)SC, C9H14O2S

Rotational constants (GHz): 1.109, 0.471, 0.460

26
C9H14O2S
S -1.211 -0.953 1.429
O 1.621 -2.008 -1.800
H 0.518 -1.702 2.928
H -1.114 -2.140 3.464
C -0.100 0.411 0.948
C -1.195 -0.543 -3.732
H 2.578 -2.141 -1.791
C -0.333 1.592 1.832
H -1.408 1.053 -0.636
C -0.360 0.095 -2.915
H -0.531 -0.479 3.690
C 1.414 -0.724 -1.455
H -1.391 -0.177 -4.729
C -0.361 0.764 -0.516
H -1.306 2.063 1.739
H 0.344 2.915 3.326
C -0.052 -0.353 -1.511
H 0.142 0.999 -3.244
H -1.699 -1.449 -3.422
H 1.532 1.594 2.811
H 0.928 0.063 1.066
H -0.633 -1.247 -1.289
O 2.312 0.027 -1.174
H 0.251 1.633 -0.762
C -0.506 -1.348 3.036
C 0.559 2.057 2.705

## C=C[C@@H](C[C@@H](C=C)B(O)O)C(=O)OC, C9H15BO4

Rotational constants (GHz): 1.076, 0.395, 0.350

29
C9H15BO4
H -2.941 1.867 0.432
O 1.650 0.216 2.629
H -1.377 -1.717 -0.077
C -2.184 1.142 0.690
H -1.024 1.943 -3.232
C -0.850 -3.135 -1.505
H 2.329 1.657 3.960
H -2.378 -1.018 -2.567
H -0.279 -3.387 -2.389
C 0.922 -0.090 -0.495
C 0.197 0.400 0.775
O -0.414 1.452 -2.677
H -0.576 2.310 0.011
B -0.913 0.229 -2.346
H 1.706 -0.786 -0.187
H 0.670 -1.188 -2.295
C 1.239 1.049 1.659
O 1.682 2.158 1.504
C 0.007 -0.774 -1.524
H 3.562 0.987 2.881
C -0.893 1.379 0.462
H -1.468 -3.910 -1.074
C 2.678 0.752 3.469
H -0.213 -0.453 1.316
O -2.134 -0.129 -2.835
H -2.517 0.217 1.144
H 1.406 0.767 -0.965
C -0.782 -1.917 -0.962
H 2.894 -0.022 4.197

## C=C[C@H](C[C@@H](C=C)C(=O)OC)C(N)=O, C10H15NO3

Rotational constants (GHz): 0.825, 0.461, 0.438

29
C10H15NO3
H 1.498 -2.415 2.448
H 0.045 1.401 -1.032
O 1.368 2.445 1.741
H -2.568 1.817 1.350
H -0.539 -1.107 -3.460
O 1.373 -0.732 -1.713
C 0.343 -0.929 0.464
C -0.581 0.281 0.699
H 1.345 -0.692 0.823
C 0.475 -1.163 -1.025
O -0.550 -1.858 -1.524
C 0.513 -2.751 2.155
H -1.386 -2.654 -3.175
C -0.091 1.571 0.041
N 2.338 1.705 -0.169
C 1.269 1.953 0.634
H -1.577 0.039 0.323
H 0.399 -2.591 -3.218
C -0.509 -2.062 -2.943
H 0.101 -3.602 2.676
H -2.815 3.588 0.909
H 2.246 1.045 -0.925
C -2.200 2.702 0.852
H -1.156 -2.487 0.913
C -1.040 2.725 0.202
H -0.717 3.650 -0.263
H 3.244 1.820 0.251
H -0.659 0.438 1.775
C -0.170 -2.136 1.192